Electron affinities of radicals (calculated, gas phase, 298.15 K, ±1.9 kJ/mol)

radical,anion,electron affinity (kJ/mol)
[C]#Cc1nc(Br)co1,[C-]#Cc1nc(Br)co1,371